**Conformers of O=C(COc1ncn[nH]1)NC(=O)[C@H]1C[C@@H]2CCCC[C@H]2N1, computed (isolated molecules, atoms numbered as in the SMILES, hydrogens last, from a machine-learned potential, ±0.004 eV)**

conformer,shape,energy above the lowest (eV)
1,O1-C2-C3-O4 -2°; C2-C3-O4-C5 -73°; C3-O4-C5-N6 -12°; O1-C2-N10-C11 -178°; C2-N10-C11-O12 4°; C14 on C15 equatorial; N21 on C20 equatorial; hydrogen bond N10-H···N21 2.09 Å,0.000
2,O1-C2-C3-O4 -112°; C2-C3-O4-C5 -91°; C3-O4-C5-N6 12°; O1-C2-N10-C11 1°; C2-N10-C11-O12 -180°; C14 on C15 equatorial; N21 on C20 equatorial; hydrogen bond N10-H···N6 2.02 Å; hydrogen bond N21-H···O12 2.14 Å,0.167
3,O1-C2-C3-O4 -18°; C2-C3-O4-C5 -67°; C3-O4-C5-N6 -9°; O1-C2-N10-C11 1°; C2-N10-C11-O12 180°; C14 on C15 equatorial; N21 on C20 equatorial; hydrogen bond N21-H···O12 2.16 Å,0.214
4,O1-C2-C3-O4 -2°; C2-C3-O4-C5 -74°; C3-O4-C5-N6 -12°; O1-C2-N10-C11 -176°; C2-N10-C11-O12 2°; hydrogen bond N10-H···N21 2.08 Å,0.251
5,O1-C2-C3-O4 -121°; C2-C3-O4-C5 -92°; C3-O4-C5-N6 16°; O1-C2-N10-C11 7°; C2-N10-C11-O12 5°; C14 on C15 equatorial; N21 on C20 equatorial; hydrogen bond N10-H···N6 1.99 Å; hydrogen bond N21-H···O12 2.15 Å,0.309